# Conformers, calculated (isolated molecules, atoms numbered as in the SMILES, hydrogens last, ±0.4 kJ/mol)

## Nc1cnnc(COc2ccccc2)n1

conformer: shape, ΔE (kJ/mol)
1: H16-N1-C2-C3 169°; N5-C6-C7-O8 -139°; C6-C7-O8-C9 68°; C7-O8-C9-C10 -177°, 0.0
2: H16-N1-C2-C3 169°; N5-C6-C7-O8 -134°; C6-C7-O8-C9 72°; C7-O8-C9-C10 1°, 0.2
3: H16-N1-C2-C3 -16°; N5-C6-C7-O8 -138°; C6-C7-O8-C9 68°; C7-O8-C9-C10 5°, 0.4
4: H16-N1-C2-C3 18°; N5-C6-C7-O8 -120°; C6-C7-O8-C9 -176°; C7-O8-C9-C10 177°, 5.1

## CSCSCS(C)(=O)=O

1: C1-S2-C3-S4 -66°; S2-C3-S4-C5 -62°; C3-S4-C5-S6 -78°; S4-C5-S6-C7 -61°, 0.0
2: C1-S2-C3-S4 -128°; S2-C3-S4-C5 57°; C3-S4-C5-S6 75°; S4-C5-S6-C7 59°, 4.7
3: C1-S2-C3-S4 -75°; S2-C3-S4-C5 158°; C3-S4-C5-S6 -80°; S4-C5-S6-C7 -63°, 7.6
4: C1-S2-C3-S4 -74°; S2-C3-S4-C5 166°; C3-S4-C5-S6 74°; S4-C5-S6-C7 61°, 8.9
5: C1-S2-C3-S4 -70°; S2-C3-S4-C5 -103°; C3-S4-C5-S6 60°; S4-C5-S6-C7 49°, 13.7